## Conformers, calculated (gas phase, atoms numbered as in the SMILES, hydrogens last, ±0.4 kJ/mol)

### O[C@@H]1C[C@@H]1/C=C\C(F)(F)F

conformer: shape | energy above the lowest (kJ/mol)
1: H11-O1-C2-C3 151°; C3-C4-C5-C6 145°; C5-C6-C7-F8 -59° | 0.00
2: H11-O1-C2-C3 153°; C3-C4-C5-C6 146°; C5-C6-C7-F8 14° | 2.58
3: H11-O1-C2-C3 -75°; C3-C4-C5-C6 140°; C5-C6-C7-F8 17° | 4.82
4: H11-O1-C2-C3 -74°; C3-C4-C5-C6 138°; C5-C6-C7-F8 -115° | 4.86

### O[C@@H]1C[C@H]1/C=C/C(F)(F)F

1: H11-O1-C2-C3 -75°; C3-C4-C5-C6 -144°; C5-C6-C7-F8 121° | 0.00
2: H11-O1-C2-C3 153°; C3-C4-C5-C6 4°; C5-C6-C7-F8 123° | 1.97
3: H11-O1-C2-C3 -77°; C3-C4-C5-C6 -12°; C5-C6-C7-F8 120° | 3.22
4: H11-O1-C2-C3 -76°; C3-C4-C5-C6 88°; C5-C6-C7-F8 0° | 6.14
5: H11-O1-C2-C3 150°; C3-C4-C5-C6 141°; C5-C6-C7-F8 -120° | 13.31

### O[C@@H]1C[C@H]1/C=C\C(F)(F)F

1: H11-O1-C2-C3 146°; C3-C4-C5-C6 -150°; C5-C6-C7-F8 61° | 0.00
2: H11-O1-C2-C3 -73°; C3-C4-C5-C6 -144°; C5-C6-C7-F8 -178° | 3.17
3: H11-O1-C2-C3 145°; C3-C4-C5-C6 151°; C5-C6-C7-F8 8° | 9.04
4: H11-O1-C2-C3 -75°; C3-C4-C5-C6 -49°; C5-C6-C7-F8 88° | 11.66
5: H11-O1-C2-C3 -78°; C3-C4-C5-C6 147°; C5-C6-C7-F8 18° | 14.66

### C=C(CO/C=C/C)CC(C)=O

1: C1-C2-C3-O4 135°; C2-C3-O4-C5 178°; C3-O4-C5-C6 0°; C1-C2-C8-C9 121°; C2-C8-C9-C10 167° | 0.00
2: C1-C2-C3-O4 137°; C2-C3-O4-C5 177°; C3-O4-C5-C6 2°; C1-C2-C8-C9 122°; C2-C8-C9-C10 164° | 0.03
3: C1-C2-C3-O4 129°; C2-C3-O4-C5 177°; C3-O4-C5-C6 -1°; C1-C2-C8-C9 116°; C2-C8-C9-C10 171° | 0.14
4: C1-C2-C3-O4 -148°; C2-C3-O4-C5 73°; C3-O4-C5-C6 -3°; C1-C2-C8-C9 -120°; C2-C8-C9-C10 -163° | 0.57
5: C1-C2-C3-O4 -123°; C2-C3-O4-C5 -177°; C3-O4-C5-C6 -1°; C1-C2-C8-C9 26°; C2-C8-C9-C10 79° | 4.61

### C=C(CO/C=C\C)CC(C)=O

1: C1-C2-C3-O4 138°; C2-C3-O4-C5 -68°; C3-O4-C5-C6 155°; C1-C2-C8-C9 123°; C2-C8-C9-C10 165° | 0.00
2: C1-C2-C3-O4 137°; C2-C3-O4-C5 -66°; C3-O4-C5-C6 160°; C1-C2-C8-C9 122°; C2-C8-C9-C10 166° | 0.09
3: C1-C2-C3-O4 126°; C2-C3-O4-C5 174°; C3-O4-C5-C6 -162°; C1-C2-C8-C9 -109°; C2-C8-C9-C10 46° | 2.90
4: C1-C2-C3-O4 -139°; C2-C3-O4-C5 -164°; C3-O4-C5-C6 -159°; C1-C2-C8-C9 -125°; C2-C8-C9-C10 -162° | 2.94
5: C1-C2-C3-O4 6°; C2-C3-O4-C5 80°; C3-O4-C5-C6 -162°; C1-C2-C8-C9 -103°; C2-C8-C9-C10 90° | 3.46

### COC(=O)c1ccc(C(C)=O)nc1

1: C1-O2-C3-O4 0°; O2-C3-C5-C6 179°; C7-C8-C9-C10 178° | 0.00
2: C1-O2-C3-O4 0°; O2-C3-C5-C6 0°; C7-C8-C9-C10 -180° | 0.59